Conformers (calculated, gas phase, atoms numbered as in the SMILES, hydrogens last, ±0.4 kJ/mol):

CS(=O)(=O)c1cc(O)no1

{"conformer": "1", "shape": "C1-S2-C5-C6 -120°; C6-C7-O8-H15 -179°", "energy_above_the_lowest_kj_per_mol": 0.00}
{"conformer": "2", "shape": "C1-S2-C5-C6 -179°; C6-C7-O8-H15 180°", "energy_above_the_lowest_kj_per_mol": 7.76}
{"conformer": "3", "shape": "C1-S2-C5-C6 121°; C6-C7-O8-H15 2°", "energy_above_the_lowest_kj_per_mol": 14.56}

CSc1cc(C(=O)O)on1

{"conformer": "1", "shape": "C1-S2-C3-C4 -179°; C4-C5-C6-O7 0°; C5-C6-O8-H15 180°", "energy_above_the_lowest_kj_per_mol": 0.00}
{"conformer": "2", "shape": "C1-S2-C3-C4 -179°; C4-C5-C6-O7 0°; C5-C6-O8-H15 0°", "energy_above_the_lowest_kj_per_mol": 6.35}
{"conformer": "3", "shape": "C1-S2-C3-C4 -180°; C4-C5-C6-O7 162°; C5-C6-O8-H15 -8°", "energy_above_the_lowest_kj_per_mol": 26.05}